## Isomers, computed (gas phase, 298.15 K)

### C13H12O2 (±0.2 kcal/mol)

isomer: enthalpy above the lowest of these (kcal/mol)
C#C[C@H](/C=C\Oc1ccccc1)OC=C: 0.0
C#C[C@H](/C=C/Oc1ccccc1)OC=C: 0.4

### C8H12O2 (±0.5 kcal/mol)

C=C(C)[C@H]1C[C@@H]1CC(=O)O: 0.0
C/C=C/[C@H]1C[C@H]1CC(=O)O: 1.8
O=C(O)[C@H]1C[C@@H]1C1CCC1: 5.4
C=C(C)[C@H]1C[C@@H]1C(=O)OC: 8.3
C=CC[C@H]1C[C@@H]1C(=O)OC: 11.8
C=CC[C@H]1C[C@@H]1OC(C)=O: 13.1
CC(=O)O[C@H]1C[C@@H]1C1CC1: 19.4
CC(=O)[C@H]1C[C@H]1/C=C/CO: 19.9
O=C[C@H]1C[C@@H]1/C=C\CCO: 26.0
COC[C@H]1C[C@@H]1/C=C/C=O: 34.2
OC/C=C/[C@H]1C[C@H]1[C@H]1CO1: 50.9
CO/C=C/[C@H]1C[C@H]1[C@H]1CO1: 57.6

### C16H25N3S (±0.3 kcal/mol)

CN(C)[C@H]1CS[C@H](CCc2ccncc2)[C@H]2NCC[C@@H]21: 0.0
CN(C)[C@H]1CS[C@H](CCc2ccncc2)[C@@H]2NCC[C@@H]21: 0.3
CN(C)[C@H]1CS[C@@H](CCc2ccncc2)[C@H]2NCC[C@@H]21: 0.4
CN(C)[C@H]1CS[C@H](CCc2ccncc2)[C@@H]2NCC[C@H]21: 7.5

### C12H17N (±0.2 kcal/mol)

CCC/C=C/c1cccc(CN)c1: 0.0
CCC/C=C\c1cccc(CN)c1: 1.7

### C8H13O5P (±0.6 kcal/mol)

CP(C)CC(=O)OC(=O)CCC(=O)O: 0.0
COC(=O)CC(=O)OC(=O)CP(C)C: 13.4

### C9H15BrO (±0.5 kcal/mol)

CC(=O)C[C@@H]1CC[C@H](Br)CC1: 0.0
CC[C@H]1CC[C@H](C=O)C[C@H]1Br: 6.1
C=C(C)[C@H](Br)CCCC(C)=O: 18.5
CC(C)(C)C/C=C/C(=O)CBr: 20.3

### C13H13F3 (±0.3 kcal/mol)

C=C(C)/C=C(\C)c1ccc(C(F)(F)F)cc1: 0.0
C=C(C)/C=C(/C)c1ccc(C(F)(F)F)cc1: 0.2

### C7H16N4OS (±0.6 kcal/mol)

NN[C@H]1CCCCN(C(N)=O)[C@@H]1S: 0.0
ON[C@H]1CCN[C@@]2(S)NCN[C@H]2C1: 37.8
NN[C@H]1CC[C@@H](NC/C=N\O)SC1: 57.8